# Calculated electron affinities of radicals (gas phase, 298.15 K, machine-learned potential, ±0.02 eV)

radical: anion; electron affinity (eV)
- NC(=O)c1cc2ccc([O])cc2o1: NC(=O)c1cc2ccc([O-])cc2o1; 2.652
- [NH]C(=O)c1cc2ccc(O)cc2o1: [NH-]C(=O)c1cc2ccc(O)cc2o1; 3.193